Computed reaction thermochemistry (gas phase, 298.15 K, machine-learned potential, ±3 kJ/mol):

| reaction | type | ΔH (kJ/mol) | ΔG (kJ/mol) |
| --- | --- | --- | --- |
| [N-]=[N+]=NC(=O)CC(F)F + ClCl → [N-]=[N+]=NC(=O)CC(F)(F)Cl + Cl | chlorination of a saturated carbon | -114 | -109 |